Calculated acidities (isolated molecules, 298.15 K, ±2 kJ/mol)

CN(C)COC(=O)C(O)Br:

| ion formed | atom | deprotonation enthalpy (kJ/mol) |
| --- | --- | --- |
| CN(C)COC(=O)[C-](O)Br | C | 1525.6 |

N#CC1CNCSC1:

| ion formed | atom | deprotonation enthalpy (kJ/mol) |
| --- | --- | --- |
| N#C[C-]1CNCSC1 | C | 1516.4 |

O=CC1COC(=O)C1c1ccc(C(F)(F)F)cc1:

| ion formed | atom | deprotonation enthalpy (kJ/mol) |
| --- | --- | --- |
| O=CC1COC(=O)[C-]1c1ccc(C(F)(F)F)cc1 | C | 1382.1 |
| O=C[C-]1COC(=O)C1c1ccc(C(F)(F)F)cc1 | C | 1415.9 |

COc1cc(N)cc(P(C)C)c1:

| ion formed | atom | deprotonation enthalpy (kJ/mol) |
| --- | --- | --- |
| COc1cc([NH-])cc(P(C)C)c1 | N | 1514.7 |

CN(C)CNC(=O)C(N)S(C)(=O)=O:

| ion formed | atom | deprotonation enthalpy (kJ/mol) |
| --- | --- | --- |
| CN(C)C[N-]C(=O)C(N)S(C)(=O)=O | N | 1435.8 |
| CN(C)CNC(=O)[C-](N)S(C)(=O)=O | C | 1460.4 |
| [CH2-]S(=O)(=O)C(N)C(=O)NCN(C)C | C | 1486.1 |